Calculated geometry (isolated molecules, Å, at the energy minimum)

**CN(c1ccccc1)c1cncc2ccc(/C=N\O)cc12, C17H15N3O**

Rotational constants (GHz): 0.396, 0.312, 0.210

36
C17H15N3O
C -1.1602 0.5227 1.8325
C -0.4606 -0.9861 -1.0155
H -1.8562 -1.1377 -4.1308
N 0.2909 -1.3526 1.3262
C 1.1071 2.0471 -2.6963
H -0.4601 0.8684 -4.4153
C -1.3074 -2.8285 0.2819
N 1.7673 2.8497 -1.9446
H 1.5683 -2.9284 0.9185
H 1.9698 -2.0254 2.3795
H -1.9727 0.0191 1.3279
C 0.0984 -0.0935 1.9015
C 0.3375 0.1671 -1.1939
C -1.2602 -1.4594 -2.0792
H -0.5039 3.3993 3.5124
H 2.1157 0.1340 2.6366
H -2.6545 -2.9986 -2.6800
H 1.1224 2.3639 -3.7324
C -1.2472 -0.7713 -3.3152
H 1.7202 2.3127 3.6609
C -0.3368 2.4296 3.0671
C 1.1321 0.5725 2.5698
C -0.4690 0.3420 -3.4701
C 1.6218 -1.9338 1.3519
H -1.3516 -3.3863 1.2081
N -2.0699 -3.2956 -0.7419
C -1.3672 1.7670 2.4041
H 2.3511 -1.3431 0.7850
C -2.0393 -2.6244 -1.8687
C -0.5066 -1.7167 0.2064
O 1.7593 2.4793 -0.6023
H 0.9368 0.5278 -0.3776
C 0.3338 0.8354 -2.4031
H 2.2308 3.2038 -0.1848
H -2.3456 2.2214 2.3331
C 0.9060 1.8187 3.1482

**CN(c1ccccc1)c1cnccn1, C11H11N3**

Rotational constants (GHz): 1.622, 0.442, 0.382

25
C11H11N3
C -0.7380 1.6464 -0.8128
C 2.2222 -0.4409 2.4957
H -0.2386 1.9822 0.0856
C 0.6267 -0.4224 0.6869
C -0.1225 -0.1958 2.9682
C 1.9433 -0.5041 1.1361
C -2.1415 2.0792 -2.5430
C -0.4076 -0.2776 1.6105
H 2.7413 -0.6066 0.4137
H -1.4301 -0.2247 1.2623
H -2.8007 2.7743 -3.0419
H 1.4104 -0.2198 4.4718
H -2.3864 0.4843 -3.9573
N 0.3612 -0.5258 -0.7048
H 1.4174 -2.3020 -0.8213
N -1.5408 2.5005 -1.4153
H 3.2467 -0.5019 2.8344
H -0.9297 -0.0776 3.6770
N -1.1050 -0.0678 -2.4382
H 0.8209 -1.6913 -2.3798
H -0.2980 -2.4616 -1.2553
C 1.1915 -0.2801 3.4155
C -0.5161 0.3403 -1.3168
C 0.5851 -1.8229 -1.3283
C -1.9117 0.8156 -3.0432

**CN(c1ccccc1)c1cnnc2cnn([Si](C)(C)C)c12, C15H19N5Si**

Rotational constants (GHz): 0.377, 0.294, 0.218

40
C15H19N5Si
C 0.9565 1.8876 0.1747
C -0.7698 -1.7413 -1.4728
H 0.7907 4.2608 -2.2498
H 0.3363 3.9279 0.1682
N 1.9979 -0.9988 3.6698
C -3.5247 -1.6149 -0.2168
H 3.6524 -0.7707 -0.6925
C -1.6123 -0.6556 3.3680
N -1.2410 -0.5385 1.2169
C 2.2529 -0.8429 2.3542
H 3.3048 -0.8693 2.1030
C 1.4889 2.2460 -2.5243
C 1.7308 1.0123 -1.9319
H 2.8566 -2.1465 0.1006
C 0.7202 3.1140 -0.4308
H -1.3416 -2.1519 -2.3079
C 0.9765 3.3044 -1.7842
Si -1.9221 -0.7091 -0.4400
C -0.2015 -0.7543 3.1930
H -2.7930 0.8574 -2.0990
H -3.3684 -2.5780 0.2693
C 2.7049 -1.2989 -0.5605
H 1.7073 2.3747 -3.5752
H -4.2243 -1.0433 0.3890
H 2.3849 -1.6864 -1.5284
H -0.3625 -2.5796 -0.9062
C -2.2127 0.9652 -1.1800
H 0.0542 -1.1615 -1.8816
N -2.2102 -0.5337 2.2116
C -0.0108 -0.6530 1.8002
H -1.2836 1.4797 -1.4222
N 1.6804 -0.4410 0.0110
H 2.1332 0.2097 -2.5318
H 0.7626 1.7714 1.2309
C 1.4536 0.8116 -0.5732
H -2.7852 1.5924 -0.4955
H -2.1795 -0.6796 4.2826
C 1.3130 -0.6441 1.3484
H -3.9747 -1.7965 -1.1951
N 0.7592 -0.9256 4.1084

**CN(c1ccccc1)c1coc2c1CCC2, C14H15NO**

Rotational constants (GHz): 0.964, 0.386, 0.305

31
C14H15NO
H 3.9629 0.2126 2.1857
N -1.1556 1.1122 -0.0642
C 1.9723 0.8996 1.6533
H -2.8149 2.1332 -0.8075
H 2.4831 -2.0812 2.7947
H -1.9252 2.9726 0.4703
H 0.5374 3.4777 0.5312
C 0.0921 1.2785 0.5356
C -2.5821 -0.4755 -1.2127
C -1.3054 0.0476 -0.9891
C 0.7528 2.4542 0.7717
H 0.4371 -1.9487 -3.1040
H 3.0508 -1.7034 1.1756
C -1.6838 -2.0541 -2.8000
H 2.7941 0.2115 3.5038
H 0.7677 -0.0853 -1.5229
C 2.9137 0.0527 2.4296
H 0.2221 -1.4547 2.2127
C 0.9162 0.2566 1.1203
H -1.8298 -2.8671 -3.4964
C -0.2215 -0.4903 -1.6826
H -3.7619 -1.9071 -2.2739
C -1.8255 2.3520 -0.4188
O 1.9154 2.2362 1.4828
C 2.4164 -1.3534 1.9889
H -1.2682 2.9109 -1.1807
C 0.9622 -1.2027 1.4498
C -0.4133 -1.5409 -2.5751
H 0.7806 -1.8559 0.5971
H -3.4209 -0.0764 -0.6591
C -2.7686 -1.5113 -2.1159

**CN(c1ccccc1)c1nccc(C(=O)Oc2cccs2)n1, C16H13N3O2S**

Rotational constants (GHz): 0.360, 0.194, 0.130

35
C16H13N3O2S
C -1.3623 3.0993 0.0576
C 0.3583 -2.6455 3.1228
O -1.5003 2.3807 -2.6040
C 0.7462 -1.4067 3.6158
C -2.2898 5.1476 0.5186
C 1.2887 -0.4634 2.7481
H 0.1799 -3.8950 1.3862
C -0.3465 0.3500 -2.1244
H -2.1775 4.3032 -1.5380
C 0.4998 -2.9362 1.7699
H 0.6288 -1.1775 4.6652
S -1.1759 3.2132 1.7663
C 1.0416 -1.9902 0.9027
C 0.3140 -1.2659 -3.6879
C 1.7093 -3.6487 -0.8079
H -0.0670 -3.3864 3.7849
H -0.6985 0.5771 -4.2405
N 0.1353 -0.3783 -1.1283
N 0.8120 -2.0292 -2.7209
H -2.7766 6.0872 0.3102
H 1.5986 0.5022 3.1226
C 1.4451 -0.7515 1.3997
H 1.8661 -0.0191 0.7293
C -0.9778 1.6705 -1.7887
N 1.2105 -2.3229 -0.4690
H 2.2338 -4.0406 0.0577
O -0.8634 1.9388 -0.4754
C 0.7022 -1.5450 -1.4688
H -2.0483 5.2883 2.6987
C -0.2933 -0.0395 -3.4554
H 0.4051 -1.6577 -4.6930
H 2.3917 -3.5785 -1.6491
C -1.9217 4.7579 1.7709
C -1.9706 4.1909 -0.4901
H 0.9025 -4.3290 -1.0856

**CN(c1ccccc1)c1nnc[nH]1, C9H10N4**

Rotational constants (GHz): 1.883, 0.530, 0.441

23
C9H10N4
N -1.6228 3.2558 -1.5401
H 2.4373 -0.3929 0.4917
C 1.4805 -1.8986 1.6796
H -1.7275 1.0405 0.7170
H 2.3908 -2.1522 2.2043
C -0.8648 -2.2185 1.2951
N -0.5637 2.4222 -1.8794
C -0.5446 1.4506 -1.0005
H 1.3549 1.1615 -2.6530
C 1.5110 -0.9041 0.7082
C 0.3468 -0.5584 0.0190
N -1.5443 1.6107 -0.0878
H -1.7894 -2.7386 1.5023
N 0.3732 0.4245 -0.9864
H -1.7308 -1.0300 -0.2672
H -3.0373 3.1627 0.0313
C -2.1839 2.7575 -0.4811
C -0.8406 -1.2408 0.3095
C 0.2946 -2.5531 1.9874
H 2.0903 -0.2777 -1.9156
H 0.2748 -3.3209 2.7467
H 2.2887 1.3252 -1.1641
C 1.6066 0.6747 -1.7168